Acidities, calculated (gas phase, 298.15 K, from a machine-learned potential, ±0.02 eV)

COc1cc(Cc2ccccc2)c(C(=O)O)o1:

ion formed,atom,deprotonation enthalpy (eV)
COc1cc(Cc2ccccc2)c(C(=O)[O-])o1,O,14.622

CNC(=O)CCF:

ion formed,atom,deprotonation enthalpy (eV)
C[N-]C(=O)CCF,N,15.408

OCC1COC(CO)C1:

ion formed,atom,deprotonation enthalpy (eV)
[O-]CC1CC(CO)CO1,O,15.478
[O-]CC1COC(CO)C1,O,15.485

N#CC(C[SiH3])C(N)=O:

ion formed,atom,deprotonation enthalpy (eV)
N#C[C-](C[SiH3])C(N)=O,C,14.532

O=C(C=CCC1CC1)CO:

ion formed,atom,deprotonation enthalpy (eV)
O=C(C=CCC1CC1)[CH-]O,C,15.378
O=C(C=CCC1CC1)C[O-],O,16.013

COC(O)(O)Cc1ccccc1:

ion formed,atom,deprotonation enthalpy (eV)
COC([O-])(O)Cc1ccccc1,O,15.186

COCCC(O)(OC)c1ccc(OC)cc1:

ion formed,atom,deprotonation enthalpy (eV)
COCCC([O-])(OC)c1ccc(OC)cc1,O,15.555

CN(C)C1CCN(Br)C(=O)C1:

ion formed,atom,deprotonation enthalpy (eV)
CN(C)C1[CH-]C(=O)N(Br)CC1,C,15.652